**Computed conformers of CC(=O)O[C@@H]1C[C@@H](C(C)C)OC1=O (gas phase, atoms numbered as in the SMILES, hydrogens last, from a machine-learned potential, ±0.1 kcal/mol)**

conformer	shape	ΔE (kcal/mol)
1	C1-C2-O4-C5 178°; C2-O4-C5-C6 67°; C6-C7-C8-C9 -63°	0.00
2	C1-C2-O4-C5 -178°; C2-O4-C5-C6 -82°; C6-C7-C8-C9 54°	0.16
3	C1-C2-O4-C5 -179°; C2-O4-C5-C6 -83°; C6-C7-C8-C9 -69°	0.31
4	C1-C2-O4-C5 -173°; C2-O4-C5-C6 -150°; C6-C7-C8-C9 -71°	0.50
5	C1-C2-O4-C5 -175°; C2-O4-C5-C6 -146°; C6-C7-C8-C9 179°	0.61